Computed bond dissociation enthalpies (gas phase, 298.15 K, some bonds left out, from a machine-learned potential, ±0.02 eV)

COCC(O)CO:

| bond | radicals formed | bond dissociation enthalpy (eV) |
| --- | --- | --- |
| O-H | COCC([O])CO + [H] (hydrogen atom) | 4.673 |
| O-H | COCC(O)C[O] + [H] (hydrogen atom) | 4.628 |
| C-O | COC[CH]CO + [OH] (hydroxyl radical) | 4.271 |
| C-H | [CH2]OCC(O)CO + [H] (hydrogen atom) | 4.197 |
| C-O | [CH2]C(O)COC + [OH] (hydroxyl radical) | 4.182 |
| C-H | CO[CH]C(O)CO + [H] (hydrogen atom) | 4.175 |
| C-H | COC[C](O)CO + [H] (hydrogen atom) | 4.132 |
| C-H | COCC(O)[CH]O + [H] (hydrogen atom) | 4.131 |
| C-O | C[O] (methoxy radical) + [CH2]C(O)CO | 3.793 |
| C-C | COC[CH]O + [CH2]O | 3.702 |
| C-C | [CH2]OC + O[CH]CO | 3.670 |
| C-O | [CH3] (methyl radical) + [O]CC(O)CO | 3.623 |

CS(=O)(=O)OCCc1ccccc1:

| bond | radicals formed | bond dissociation enthalpy (eV) |
| --- | --- | --- |
| C-H | CS(=O)(=O)OCCc1cc[c]cc1 + [H] (hydrogen atom) | 4.905 |
| C-H | CS(=O)(=O)OCCc1c[c]ccc1 + [H] (hydrogen atom) | 4.891 |
| C-H | CS(=O)(=O)OCCc1[c]cccc1 + [H] (hydrogen atom) | 4.879 |
| C-C | [CH2]COS(C)(=O)=O + [c]1ccccc1 (phenyl radical) | 4.567 |
| C-H | [CH2]S(=O)(=O)OCCc1ccccc1 + [H] (hydrogen atom) | 4.523 |
| C-H | CS(=O)(=O)O[CH]Cc1ccccc1 + [H] (hydrogen atom) | 4.276 |
| C-O | CS([O])(=O)=O + [CH2]Cc1ccccc1 | 3.911 |
| C-H | CS(=O)(=O)OC[CH]c1ccccc1 + [H] (hydrogen atom) | 3.902 |
| O-S | C[S](=O)=O + [O]CCc1ccccc1 | 3.587 |
| C-C | [CH2]OS(C)(=O)=O + [CH2]c1ccccc1 (benzyl radical) | 3.473 |
| C-S | [CH3] (methyl radical) + O=[S](=O)OCCc1ccccc1 | 3.400 |

CSc1ccncc1N:

| bond | radicals formed | bond dissociation enthalpy (eV) |
| --- | --- | --- |
| C-H | CSc1[c]cncc1N + [H] (hydrogen atom) | 4.873 |
| C-H | CSc1c[c]ncc1N + [H] (hydrogen atom) | 4.693 |
| C-H | CSc1ccn[c]c1N + [H] (hydrogen atom) | 4.603 |
| C-N | CSc1[c]cncc1 + [NH2] (amino radical) | 4.529 |
| C-H | [CH2]Sc1ccncc1N + [H] (hydrogen atom) | 4.127 |
| N-H | CSc1ccncc1[NH] + [H] (hydrogen atom) | 3.901 |
| C-S | C[S] + Nc1[c]ccnc1 | 3.814 |
| C-S | [CH3] (methyl radical) + Nc1cnccc1[S] | 2.808 |

NCCP:

| bond | radicals formed | bond dissociation enthalpy (eV) |
| --- | --- | --- |
| N-H | [NH]CCP + [H] (hydrogen atom) | 4.339 |
| C-H | NC[CH]P + [H] (hydrogen atom) | 4.180 |
| C-H | N[CH]CP + [H] (hydrogen atom) | 3.978 |
| C-N | [NH2] (amino radical) + [CH2]CP | 3.644 |
| P-H | NCC[PH] + [H] (hydrogen atom) | 3.554 |
| C-C | [CH2]N + [CH2]P | 3.401 |
| C-P | [CH2]CN + [PH2] | 3.094 |

C=CCCOOC:

| bond | radicals formed | bond dissociation enthalpy (eV) |
| --- | --- | --- |
| C-H | [CH]=CCCOOC + [H] (hydrogen atom) | 4.821 |
| C-H | C=[C]CCOOC + [H] (hydrogen atom) | 4.668 |
| C-C | [CH]=C (vinyl radical) + [CH2]COOC | 4.398 |
| C-H | C=C[CH]COOC + [H] (hydrogen atom) | 3.761 |
| C-O | [CH2]CC=C + CO[O] | 2.997 |
| C-O | C=CCCO[O] + [CH3] (methyl radical) | 2.891 |
| O-O | C=CCC[O] + C[O] (methoxy radical) | 1.666 |

CCC1CC(C2CC2)OC1=O:

| bond | radicals formed | bond dissociation enthalpy (eV) |
| --- | --- | --- |
| C-H | CCC1CC(C2[CH]C2)OC1=O + [H] (hydrogen atom) | 4.738 |
| C-H | CCC1CC([C]2CC2)OC1=O + [H] (hydrogen atom) | 4.669 |
| C-H | [CH2]CC1CC(C2CC2)OC1=O + [H] (hydrogen atom) | 4.401 |
| C-H | CCC1[CH]C(C2CC2)OC1=O + [H] (hydrogen atom) | 4.307 |
| C-H | C[CH]C1CC(C2CC2)OC1=O + [H] (hydrogen atom) | 4.293 |
| C-C | CCC1C[CH]OC1=O + [CH]1CC1 | 4.277 |
| C-H | CCC1C[C](C2CC2)OC1=O + [H] (hydrogen atom) | 4.101 |
| C-H | CC[C]1CC(C2CC2)OC1=O + [H] (hydrogen atom) | 3.968 |
| C-C | [CH3] (methyl radical) + [CH2]C1CC(C2CC2)OC1=O | 3.920 |
| C-C | [CH2]C (ethyl radical) + O=C1[CH]CC(C2CC2)O1 | 3.670 |

C#Cc1nc2ccc(C(=O)O)cc2[nH]1:

| bond | radicals formed | bond dissociation enthalpy (eV) |
| --- | --- | --- |
| C-C | [C]#C + O=C(O)c1ccc2n[c][nH]c2c1 | 6.151 |
| C-H | [C]#Cc1nc2ccc(C(=O)O)cc2[nH]1 + [H] (hydrogen atom) | 5.686 |
| C-H | C#Cc1nc2[c]cc(C(=O)O)cc2[nH]1 + [H] (hydrogen atom) | 4.992 |
| C-H | C#Cc1nc2ccc(C(=O)O)[c]c2[nH]1 + [H] (hydrogen atom) | 4.982 |
| C-H | C#Cc1nc2c[c]c(C(=O)O)cc2[nH]1 + [H] (hydrogen atom) | 4.954 |
| C-O | C#Cc1nc2ccc([C]=O)cc2[nH]1 + [OH] (hydroxyl radical) | 4.746 |
| O-H | C#Cc1nc2ccc(C([O])=O)cc2[nH]1 + [H] (hydrogen atom) | 4.742 |
| C-C | C#Cc1nc2cc[c]cc2[nH]1 + O=[C]O | 4.680 |
| N-H | C#CC1=Nc2ccc(C(=O)O)cc2[N]1 + [H] (hydrogen atom) | 4.378 |

c1cnnc(CSc2cc3nscc3cn2)c1:

| bond | radicals formed | bond dissociation enthalpy (eV) |
| --- | --- | --- |
| C-H | [c]1snc2cc(SCc3cccnn3)ncc12 + [H] (hydrogen atom) | 5.108 |
| C-H | [c]1c(SCc2cccnn2)ncc2csnc12 + [H] (hydrogen atom) | 5.027 |
| C-H | [c]1ccnnc1CSc1cc2nscc2cn1 + [H] (hydrogen atom) | 4.830 |
| C-H | [c]1cnnc(CSc2cc3nscc3cn2)c1 + [H] (hydrogen atom) | 4.819 |
| C-H | [c]1ccc(CSc2cc3nscc3cn2)nn1 + [H] (hydrogen atom) | 4.723 |
| C-H | [c]1nc(SCc2cccnn2)cc2nscc12 + [H] (hydrogen atom) | 4.576 |
| C-C | [c]1cccnn1 + [CH2]Sc1cc2nscc2cn1 | 4.096 |
| C-S | [S]Cc1cccnn1 + [c]1cc2nscc2cn1 | 3.754 |
| C-H | [CH](Sc1cc2nscc2cn1)c1cccnn1 + [H] (hydrogen atom) | 3.702 |
| C-S | [CH2]c1cccnn1 + [S]c1cc2nscc2cn1 | 2.653 |